**Calculated dissociation curves (gas phase, molecules kept rigid in the shapes that they have in contact, zero with the same shapes far apart, machine-learned potential, ±0.1 kcal/mol)**

NCC(=S)Br and ethylene, C=C, S···C

distance (Å),energy (kcal/mol)
3.45,-2.4
3.65,-3.3
3.85,-3.5
4.05,-3.3
4.25,-3.0
4.55,-2.5
4.85,-1.9
5.35,-1.2
5.85,-0.7
6.85,-0.2
7.85,-0.1
9.85,0.0

ammonium, [NH4+] and hydrazine, NN, H···N

distance (Å),energy (kcal/mol)
1.21,-17.3
1.41,-29.6
1.61,-32.3
1.81,-30.8
2.01,-27.8
2.31,-22.8
2.61,-18.5
3.11,-13.2
3.61,-9.8
4.61,-6.0
5.61,-4.0
7.61,-2.2

O=C(Br)CCF and hydrogen fluoride, F, O···H

distance (Å),energy (kcal/mol)
1.37,-0.9
1.57,-6.6
1.77,-7.7
1.97,-7.2
2.17,-6.1
2.47,-4.3
2.77,-3.0
3.27,-1.5
3.77,-0.7
4.77,-0.1
5.77,0.0
7.77,0.0

hydrosulfide, [SH-] and naphthalene, c1ccc2ccccc2c1, S···H

distance (Å),energy (kcal/mol)
2.30,-9.3
2.50,-11.0
2.70,-11.5
2.90,-11.2
3.10,-10.5
3.40,-9.2
3.70,-7.9
4.20,-5.9
4.70,-4.4
5.70,-2.3
6.70,-1.3
8.70,-0.6

dimethyl sulfone, CS(C)(=O)=O and fluorine, FF, S···F

distance (Å),energy (kcal/mol)
2.97,-0.5
3.17,-1.7
3.37,-2.0
3.57,-1.9
3.77,-1.6
4.07,-1.2
4.37,-0.8
4.87,-0.5
5.37,-0.2
6.37,-0.1
7.37,0.0
9.37,0.0

acetyl chloride, CC(=O)Cl and dimethyl ether, COC, Cl···C

distance (Å),energy (kcal/mol)
3.15,-2.3
3.35,-4.8
3.55,-5.3
3.75,-5.0
3.95,-4.4
4.25,-3.3
4.55,-2.5
5.05,-1.5
5.55,-0.9
6.55,-0.4
7.55,-0.2
9.55,-0.1